**Calculated reaction enthalpies from bond strengths (isolated molecules, 298.15 K, bond dissociation enthalpies in kJ/mol, from a machine-learned potential, ±2 kJ/mol)**

O=C(CF)OC(F)(F)F + water, O -> OC(F)(F)F + O=C(O)CF; broken C-O in O=C(CF)OC(F)(F)F 417, O-H in water, O 496; formed C-O in OC(F)(F)F 480, O-H in O=C(O)CF 466; ΔH 913 - 946 = -33 kJ/mol